# Conformers of C#CC1=C[C@@H]([S@@](C)=O)C1 (computed, gas phase, atoms numbered as in the SMILES, hydrogens last, from a machine-learned potential, ±0.1 kcal/mol)

conformer	shape	energy above the lowest (kcal/mol)
1	C4-C5-S6-C7 176°	0.00
2	C4-C5-S6-C7 -67°	0.10
3	C4-C5-S6-C7 41°	0.69